Effects of one substituent, calculated (gas phase, 298.15 K, machine-learned potential, ±3 kJ/mol):

**Bond dissociation enthalpy**

| substituent | molecule | product | bond dissociation enthalpy (kJ/mol) |
| --- | --- | --- | --- |
| methoxy | COC(NC(=O)c1ccccc1)S(C)(=O)=O | COC([N]C(=O)c1ccccc1)S(C)(=O)=O + [H] | 444 |
| methylthio | CSC(NC(=O)c1ccccc1)S(C)(=O)=O | CSC([N]C(=O)c1ccccc1)S(C)(=O)=O + [H] | 444 |
| mercapto | CS(=O)(=O)C(S)NC(=O)c1ccccc1 | CS(=O)(=O)C(S)[N]C(=O)c1ccccc1 + [H] | 445 |
| dimethylamino | CN(C)C(NC(=O)c1ccccc1)S(C)(=O)=O | CN(C)C([N]C(=O)c1ccccc1)S(C)(=O)=O + [H] | 447 |
| acetoxy | CC(=O)OC(NC(=O)c1ccccc1)S(C)(=O)=O | CC(=O)OC([N]C(=O)c1ccccc1)S(C)(=O)=O + [H] | 447 |
| cyano | CS(=O)(=O)C(C#N)NC(=O)c1ccccc1 | CS(=O)(=O)C(C#N)[N]C(=O)c1ccccc1 + [H] | 448 |
| methylsulfonyl | CS(=O)(=O)C(NC(=O)c1ccccc1)S(C)(=O)=O | CS(=O)(=O)C([N]C(=O)c1ccccc1)S(C)(=O)=O + [H] | 448 |
| acetamido | CC(=O)NC(NC(=O)c1ccccc1)S(C)(=O)=O | CC(=O)NC([N]C(=O)c1ccccc1)S(C)(=O)=O + [H] | 449 |
| cyclopropyl | CS(=O)(=O)C(NC(=O)c1ccccc1)C1CC1 | CS(=O)(=O)C([N]C(=O)c1ccccc1)C1CC1 + [H] | 449 |
| ethynyl | C#CC(NC(=O)c1ccccc1)S(C)(=O)=O | C#CC([N]C(=O)c1ccccc1)S(C)(=O)=O + [H] | 450 |
| tert-butyl | CC(C)(C)C(NC(=O)c1ccccc1)S(C)(=O)=O | CC(C)(C)C([N]C(=O)c1ccccc1)S(C)(=O)=O + [H] | 451 |
| ethyl | CCC(NC(=O)c1ccccc1)S(C)(=O)=O | CCC([N]C(=O)c1ccccc1)S(C)(=O)=O + [H] | 452 |
| isopropyl | CC(C)C(NC(=O)c1ccccc1)S(C)(=O)=O | CC(C)C([N]C(=O)c1ccccc1)S(C)(=O)=O + [H] | 453 |
| chloro | CS(=O)(=O)C(Cl)NC(=O)c1ccccc1 | CS(=O)(=O)C(Cl)[N]C(=O)c1ccccc1 + [H] | 453 |
| methyl | CC(NC(=O)c1ccccc1)S(C)(=O)=O | CC([N]C(=O)c1ccccc1)S(C)(=O)=O + [H] | 454 |
| bromo | CS(=O)(=O)C(Br)NC(=O)c1ccccc1 | CS(=O)(=O)C(Br)[N]C(=O)c1ccccc1 + [H] | 454 |
| nitro | CS(=O)(=O)C(NC(=O)c1ccccc1)[N+](=O)[O-] | CS(=O)(=O)C([N]C(=O)c1ccccc1)[N+](=O)[O-] + [H] | 455 |
| trifluoromethyl | CS(=O)(=O)C(NC(=O)c1ccccc1)C(F)(F)F | CS(=O)(=O)C([N]C(=O)c1ccccc1)C(F)(F)F + [H] | 455 |
| methoxycarbonyl | COC(=O)C(NC(=O)c1ccccc1)S(C)(=O)=O | COC(=O)C([N]C(=O)c1ccccc1)S(C)(=O)=O + [H] | 455 |
| H | CS(=O)(=O)CNC(=O)c1ccccc1 | CS(=O)(=O)C[N]C(=O)c1ccccc1 + [H] | 455 |
| vinyl | C=CC(NC(=O)c1ccccc1)S(C)(=O)=O | C=CC([N]C(=O)c1ccccc1)S(C)(=O)=O + [H] | 457 |
| acetyl | CC(=O)C(NC(=O)c1ccccc1)S(C)(=O)=O | CC(=O)C([N]C(=O)c1ccccc1)S(C)(=O)=O + [H] | 458 |
| fluoro | CS(=O)(=O)C(F)NC(=O)c1ccccc1 | CS(=O)(=O)C(F)[N]C(=O)c1ccccc1 + [H] | 459 |
| carboxy | CS(=O)(=O)C(NC(=O)c1ccccc1)C(=O)O | CS(=O)(=O)C([N]C(=O)c1ccccc1)C(=O)O + [H] | 463 |
| hydroxymethyl | CS(=O)(=O)C(CO)NC(=O)c1ccccc1 | CS(=O)(=O)C(CO)[N]C(=O)c1ccccc1 + [H] | 464 |
| aminomethyl | CS(=O)(=O)C(CN)NC(=O)c1ccccc1 | CS(=O)(=O)C(CN)[N]C(=O)c1ccccc1 + [H] | 464 |
| formyl | CS(=O)(=O)C(C=O)NC(=O)c1ccccc1 | CS(=O)(=O)C(C=O)[N]C(=O)c1ccccc1 + [H] | 466 |
| carbamoyl | CS(=O)(=O)C(NC(=O)c1ccccc1)C(N)=O | CS(=O)(=O)C([N]C(=O)c1ccccc1)C(N)=O + [H] | 470 |

| substituent | molecule | product | bond dissociation enthalpy (kJ/mol) |
| --- | --- | --- | --- |
| H | CSCOc1ccccc1 | CSCOc1[c]cccc1 + [H] | 469 |
| formyl | CSCOc1cccc(C=O)c1 | CSCOc1[c]ccc(C=O)c1 + [H] | 469 |
| benzyl | CSCOc1cccc(Cc2ccccc2)c1 | CSCOc1[c]ccc(Cc2ccccc2)c1 + [H] | 470 |
| cyano | CSCOc1cccc(C#N)c1 | CSCOc1[c]ccc(C#N)c1 + [H] | 470 |
| methyl | CSCOc1cccc(C)c1 | CSCOc1[c]ccc(C)c1 + [H] | 470 |
| ethynyl | C#Cc1cccc(OCSC)c1 | C#Cc1cc[c]c(OCSC)c1 + [H] | 470 |
| cyclopropyl | CSCOc1cccc(C2CC2)c1 | CSCOc1[c]ccc(C2CC2)c1 + [H] | 470 |
| trifluoromethyl | CSCOc1cccc(C(F)(F)F)c1 | CSCOc1[c]ccc(C(F)(F)F)c1 + [H] | 470 |
| carboxy | CSCOc1cccc(C(=O)O)c1 | CSCOc1[c]ccc(C(=O)O)c1 + [H] | 470 |
| ethyl | CCc1cccc(OCSC)c1 | CCc1cc[c]c(OCSC)c1 + [H] | 470 |
| isopropyl | CSCOc1cccc(C(C)C)c1 | CSCOc1[c]ccc(C(C)C)c1 + [H] | 471 |
| aminomethyl | CSCOc1cccc(CN)c1 | CSCOc1[c]ccc(CN)c1 + [H] | 471 |
| tert-butyl | CSCOc1cccc(C(C)(C)C)c1 | CSCOc1[c]ccc(C(C)(C)C)c1 + [H] | 471 |
| vinyl | C=Cc1cccc(OCSC)c1 | C=Cc1cc[c]c(OCSC)c1 + [H] | 471 |
| carbamoyl | CSCOc1cccc(C(N)=O)c1 | CSCOc1[c]ccc(C(N)=O)c1 + [H] | 471 |
| acetyl | CSCOc1cccc(C(C)=O)c1 | CSCOc1[c]ccc(C(C)=O)c1 + [H] | 471 |
| hydroxymethyl | CSCOc1cccc(CO)c1 | CSCOc1[c]ccc(CO)c1 + [H] | 471 |
| bromo | CSCOc1cccc(Br)c1 | CSCOc1[c]ccc(Br)c1 + [H] | 471 |
| methylthio | CSCOc1cccc(SC)c1 | CSCOc1[c]ccc(SC)c1 + [H] | 471 |
| mercapto | CSCOc1cccc(S)c1 | CSCOc1[c]ccc(S)c1 + [H] | 471 |
| phenyl | CSCOc1cccc(-c2ccccc2)c1 | CSCOc1[c]ccc(-c2ccccc2)c1 + [H] | 472 |
| chloro | CSCOc1cccc(Cl)c1 | CSCOc1[c]ccc(Cl)c1 + [H] | 472 |
| nitro | CSCOc1cccc([N+](=O)[O-])c1 | CSCOc1[c]ccc([N+](=O)[O-])c1 + [H] | 472 |
| fluoro | CSCOc1cccc(F)c1 | CSCOc1[c]ccc(F)c1 + [H] | 473 |
| methylsulfonyl | CSCOc1cccc(S(C)(=O)=O)c1 | CSCOc1[c]ccc(S(C)(=O)=O)c1 + [H] | 473 |
| amino | CSCOc1cccc(N)c1 | CSCOc1[c]ccc(N)c1 + [H] | 473 |
| methoxy | COc1cccc(OCSC)c1 | COc1cc[c]c(OCSC)c1 + [H] | 473 |
| acetoxy | CSCOc1cccc(OC(C)=O)c1 | CSCOc1[c]ccc(OC(C)=O)c1 + [H] | 473 |
| dimethylamino | CSCOc1cccc(N(C)C)c1 | CSCOc1[c]ccc(N(C)C)c1 + [H] | 473 |
| hydroxy | CSCOc1cccc(O)c1 | CSCOc1[c]ccc(O)c1 + [H] | 473 |
| acetamido | CSCOc1cccc(NC(C)=O)c1 | CSCOc1[c]ccc(NC(C)=O)c1 + [H] | 474 |
| methoxycarbonyl | COC(=O)c1cccc(OCSC)c1 | COC(=O)c1cc[c]c(OCSC)c1 + [H] | 477 |

**Cleavage of the disulfide with hydrogen with [H][H]**

| substituent | molecule | product | reaction enthalpy (kJ/mol) |
| --- | --- | --- | --- |
| tert-butyl | CP(C)CSSCC(C)(C)C | CC(C)(C)CS + CP(C)CS | -20 |
| cyclopropyl | CP(C)CSSCC1CC1 | CP(C)CS + SCC1CC1 | -18 |
| H | CSSCP(C)C | CP(C)CS + CS | -18 |
| methylsulfonyl | CP(C)CSSCS(C)(=O)=O | CP(C)CS + CS(=O)(=O)CS | -16 |
| silyl | CP(C)CSSC[SiH3] | CP(C)CS + [SiH3]CS | -15 |
| cyano | CP(C)CSSCC#N | CP(C)CS + N#CCS | -11 |